Calculated conformers (isolated molecules, atoms numbered as in the SMILES, hydrogens last, machine-learned potential, ±0.4 kJ/mol)

C=C[C@@]12Cc3ccncc3[C@H](S(C)(=O)=O)[C@H]1CCS2

conformer  shape                                    relative energy (kJ/mol)
1          C1-C2-C3-C4 128°; C10-C11-S12-C13 -47°   0.00
2          C1-C2-C3-C4 6°; C10-C11-S12-C13 -46°     1.13
3          C1-C2-C3-C4 129°; C10-C11-S12-C13 62°    7.46
4          C1-C2-C3-C4 -117°; C10-C11-S12-C13 -48°  7.74
5          C1-C2-C3-C4 9°; C10-C11-S12-C13 61°      8.72

C=C[C@@]12Cc3cnccc3[C@@]1(/C=N/O)C[C@@H](C#CSC)C2

conformer  shape                                                         relative energy (kJ/mol)
1          C1-C2-C3-C4 122°; C10-C11-C12-N13 128°; C12-N13-O14-H31 179°  0.00
2          C1-C2-C3-C4 123°; C10-C11-C12-N13 128°; C12-N13-O14-H31 179°  0.10
3          C1-C2-C3-C4 -93°; C10-C11-C12-N13 131°; C12-N13-O14-H31 179°  8.46